## Bond dissociation enthalpies (calculated, gas phase, 298.15 K, machine-learned potential, ±2 kJ/mol)

### FC(F)(F)c1ccc(-c2cnn[nH]2)cc1

bond: radicals formed | bond dissociation enthalpy (kJ/mol)
N-H: FC(F)(F)c1ccc(C2=CN=N[N]2)cc1 + hydrogen atom, [H] | 417.4
C-C: F[C](F)F + [c]1ccc(-c2cnn[nH]2)cc1 | 460.8
C-H: FC(F)(F)c1c[c]c(-c2cnn[nH]2)cc1 + hydrogen atom, [H] | 471.2
C-H: FC(F)(F)c1[c]cc(-c2cnn[nH]2)cc1 + hydrogen atom, [H] | 479.2
C-F: fluorine atom, [F] + F[C](F)c1ccc(-c2cnn[nH]2)cc1 | 491.9
C-H: FC(F)(F)c1ccc(-c2[c]nn[nH]2)cc1 + hydrogen atom, [H] | 500.0
C-C: FC(F)(F)c1cc[c]cc1 + [c]1cnn[nH]1 | 529.1

### FCn1ccnn1

C-N: [CH2]F + C1=CN=N[N]1 | 407.7
C-H: F[CH]n1ccnn1 + hydrogen atom, [H] | 414.2
C-F: fluorine atom, [F] + [CH2]n1ccnn1 | 448.9
C-H: FCn1c[c]nn1 + hydrogen atom, [H] | 502.1
C-H: FCn1[c]cnn1 + hydrogen atom, [H] | 508.8

### Fc1ccc(-c2cnn[nH]2)cc1

N-H: Fc1ccc(C2=CN=N[N]2)cc1 + hydrogen atom, [H] | 410.6
C-H: Fc1c[c]c(-c2cnn[nH]2)cc1 + hydrogen atom, [H] | 470.5
C-H: Fc1[c]cc(-c2cnn[nH]2)cc1 + hydrogen atom, [H] | 483.6
C-H: Fc1ccc(-c2[c]nn[nH]2)cc1 + hydrogen atom, [H] | 500.2
C-F: fluorine atom, [F] + [c]1ccc(-c2cnn[nH]2)cc1 | 529.1
C-C: Fc1cc[c]cc1 + [c]1cnn[nH]1 | 532.5